Computed vibrations (gas phase, harmonic)

CP(C)C[C@H](N=O)c1ccco1, C8H12NO2P

Vibrational wavenumbers, cm⁻¹: 40, 62, 71, 80, 126, 154, 201, 205, 231, 240, 246, 279, 310, 381, 450, 609, 642, 653, 697, 702, 727, 755, 801, 805, 821, 833, 846, 884, 900, 910, 932, 951, 969, 1030, 1075, 1099, 1173, 1184, 1194, 1234, 1273, 1284, 1317, 1332, 1348, 1423, 1455, 1467, 1469, 1476, 1485, 1543, 1600, 1644, 3024, 3026, 3041, 3060, 3097, 3112, 3113, 3128, 3129, 3260, 3270, 3293
Zero-point energy: 5.156 eV
Entropy at 298.15 K (vibrations below 60 cm^-1 counted as 60): 478.5 J/(mol K)
Rotational constants (GHz): 1.030, 0.674, 0.473

O=C[C@]1(C(F)F)CCCO1, C6H8F2O2

Vibrational wavenumbers, cm⁻¹: 49, 74, 88, 185, 209, 231, 297, 325, 401, 458, 551, 586, 681, 710, 814, 873, 908, 924, 946, 1006, 1025, 1070, 1120, 1132, 1156, 1182, 1200, 1243, 1264, 1286, 1334, 1355, 1384, 1393, 1394, 1414, 1495, 1508, 1533, 1781, 2983, 3041, 3068, 3077, 3097, 3127, 3133, 3143
Zero-point energy: 3.797 eV
Entropy at 298.15 K (vibrations below 60 cm^-1 counted as 60): 403.0 J/(mol K)
Rotational constants (GHz): 1.641, 1.368, 0.973

O=C(C1CC1)C1CC1, C7H10O

Vibrational wavenumbers, cm⁻¹: 42, 62, 186, 247, 294, 301, 351, 642, 747, 765, 799, 825, 834, 840, 871, 874, 943, 953, 1048, 1063, 1093, 1095, 1096, 1115, 1122, 1132, 1134, 1216, 1218, 1219, 1235, 1385, 1447, 1460, 1460, 1498, 1501, 1737, 3153, 3153, 3155, 3155, 3191, 3199, 3246, 3246, 3259, 3259
Zero-point energy: 4.207 eV
Entropy at 298.15 K (vibrations below 60 cm^-1 counted as 60): 362.5 J/(mol K)
Rotational constants (GHz): 5.655, 1.193, 1.161